**Vibrations, calculated (isolated molecules, harmonic)**

C/N=C(\CC#N)CC1CCC1, C9H14N2

Frequencies (harmonic, cm-1): 30, 48, 57, 72, 104, 142, 175, 256, 297, 323, 360, 389, 411, 445, 586, 600, 658, 774, 789, 845, 884, 912, 936, 939, 948, 971, 982, 1028, 1066, 1093, 1112, 1128, 1169, 1196, 1204, 1228, 1254, 1259, 1265, 1276, 1285, 1295, 1322, 1340, 1395, 1436, 1471, 1479, 1485, 1492, 1495, 1519, 1528, 1721, 2294, 3018, 3019, 3038, 3054, 3059, 3068, 3070, 3086, 3103, 3114, 3120, 3122, 3135, 3138
Zero-point energy: 135.7 kcal/mol
Entropy at 298.15 K (vibrations below 60 cm^-1 counted as 60): 457.2 J/(mol K)
Rotational constants (GHz): 1.641, 0.732, 0.621

C#C[C@]12CCCC[C@]1(C(F)F)CC2, C11H14F2

Frequencies (harmonic, cm-1): 68, 113, 131, 166, 212, 260, 277, 313, 322, 350, 373, 414, 433, 485, 514, 567, 572, 633, 637, 654, 657, 718, 775, 800, 838, 867, 887, 920, 925, 944, 987, 1029, 1044, 1073, 1081, 1098, 1120, 1145, 1173, 1191, 1197, 1232, 1241, 1246, 1266, 1280, 1289, 1325, 1351, 1362, 1373, 1386, 1400, 1429, 1487, 1495, 1504, 1507, 1513, 1524, 2155, 3044, 3050, 3055, 3064, 3079, 3085, 3093, 3104, 3105, 3115, 3144, 3146, 3180, 3459
Zero-point energy: 143.0 kcal/mol
Entropy at 298.15 K (vibrations below 60 cm^-1 counted as 60): 432.9 J/(mol K)
Rotational constants (GHz): 1.191, 0.776, 0.655